## Conformers (computed, isolated molecules, atoms numbered as in the SMILES, hydrogens last, from a machine-learned potential, ±0.4 kJ/mol)

### Fc1ccc([C@@H]2C=CCCC2)cc1

conformer: shape | ΔE (kJ/mol)
- 1: C4-C5-C6-C7 45° | 0.00
- 2: C4-C5-C6-C7 29° | 0.72

### Fc1ccc([C@@H]2C=CCC[C@@H]2C(F)F)cc1

- 1: C4-C5-C6-C7 -142°; C10-C11-C12-F13 60° | 0.00
- 2: C4-C5-C6-C7 42°; C10-C11-C12-F13 71° | 9.56
- 3: C4-C5-C6-C7 -140°; C10-C11-C12-F13 -176° | 9.74
- 4: C4-C5-C6-C7 -147°; C10-C11-C12-F13 -65° | 11.27
- 5: C4-C5-C6-C7 31°; C10-C11-C12-F13 42° | 13.32

### Fc1ccc([C@@H]2C=CCC[C@@H]2F)cc1

- 1: C4-C5-C6-C7 29° | 0.00
- 2: C4-C5-C6-C7 -138° | 0.72
- 3: C4-C5-C6-C7 106° | 15.38

### Fc1ccc([C@@H]2C=CCC[C@H]2F)cc1

- 1: C4-C5-C6-C7 44° | 0.00
- 2: C4-C5-C6-C7 31° | 0.01

### Fc1ccc([C@@H]2C=CCC[C@H]2[SiH3])cc1

- 1: C4-C5-C6-C7 -127° | 0.00
- 2: C4-C5-C6-C7 31° | 3.08

### Fc1ccc([C@@H]2CCC=C[C@@H]2C(F)F)cc1

- 1: C4-C5-C6-C7 -152°; C10-C11-C12-F13 56° | 0.00
- 2: C4-C5-C6-C7 76°; C10-C11-C12-F13 176° | 0.22
- 3: C4-C5-C6-C7 24°; C10-C11-C12-F13 163° | 7.49
- 4: C4-C5-C6-C7 80°; C10-C11-C12-F13 71° | 9.34
- 5: C4-C5-C6-C7 -102°; C10-C11-C12-F13 -177° | 12.72